**Reaction enthalpies from bond strengths, computed (gas phase, 298.15 K, bond dissociation enthalpies in kJ/mol, from a machine-learned potential, ±3 kJ/mol)**

O=P(O)(O)OC1CCCC(C(F)(F)F)C1 + C (methane) → CC1CCCC(OP(=O)(O)O)C1 + FC(F)F (fluoroform); broken C-C in O=P(O)(O)OC1CCCC(C(F)(F)F)C1 418.9, C-H in C (methane) 438.0; formed C-C in CC1CCCC(OP(=O)(O)O)C1 373.7, C-H in FC(F)F (fluoroform) 446.1; ΔH 856.9 - 819.8 = 37.1 kJ/mol

N#CCNC(=O)c1cccc(C#N)c1 + O (water) → N#Cc1cccc(C(=O)O)c1 + N#CCN; broken C-N in N#CCNC(=O)c1cccc(C#N)c1 403.6, O-H in O (water) 496.4; formed C-O in N#Cc1cccc(C(=O)O)c1 461.4, N-H in N#CCN 429.6; ΔH 900.0 - 891.0 = 9.0 kJ/mol

COc1cc(Cc2ccccc2)on1 + OO (hydrogen peroxide) → COc1cc(O)on1 + OCc1ccccc1 (benzyl alcohol); broken C-C in COc1cc(Cc2ccccc2)on1 412.7, O-O in OO (hydrogen peroxide) 209.5; formed C-O in COc1cc(O)on1 498.3, C-O in OCc1ccccc1 (benzyl alcohol) 340.2; ΔH 622.2 - 838.5 = -216.3 kJ/mol

CCC=CCl + Br (hydrogen bromide) → CBr (bromomethane) + CC=CCl; broken C-C in CCC=CCl 309.2, Br-H in Br (hydrogen bromide) 364.7; formed C-Br in CBr (bromomethane) 293.5, C-H in CC=CCl 361.4; ΔH 673.9 - 654.9 = 19.0 kJ/mol

C=NOC(=O)CC(C)(C)C + F (hydrogen fluoride) → C=NF + CC(C)(C)CC(=O)O; broken N-O in C=NOC(=O)CC(C)(C)C 204.1, F-H in F (hydrogen fluoride) 570.3; formed N-F in C=NF 279.3, O-H in CC(C)(C)CC(=O)O 454.9; ΔH 774.4 - 734.2 = 40.2 kJ/mol